**Effects of one substituent, calculated (gas phase, 298.15 K, from a machine-learned potential, ±0.03 eV)**

Bond dissociation enthalpy:

substituent	molecule	product	bond dissociation enthalpy (eV)
4-chlorophenyl	N#CCC(O)C(=O)Cc1ccc(Cl)cc1	N#CCC(O)[C]=O + [CH2]c1ccc(Cl)cc1	3.287
4-methoxyphenyl	COc1ccc(CC(=O)C(O)CC#N)cc1	[CH2]c1ccc(OC)cc1 + N#CCC(O)[C]=O	3.316
nitro	N#CCC(O)C(=O)C[N+](=O)[O-]	N#CCC(O)[C]=O + [CH2][N+](=O)[O-]	3.563
methoxycarbonyl	COC(=O)CC(=O)C(O)CC#N	[CH2]C(=O)OC + N#CCC(O)[C]=O	3.619
difluoromethyl	N#CCC(O)C(=O)CC(F)F	N#CCC(O)[C]=O + [CH2]C(F)F	3.793
H	CC(=O)C(O)CC#N	[CH3] + N#CCC(O)[C]=O	3.848
allyl	C=CCCC(=O)C(O)CC#N	[CH2]CC=C + N#CCC(O)[C]=O	3.861

Hydration of the carbonyl group with O:

substituent	molecule	product	reaction enthalpy (eV)
ethynyl	C#Cc1cccc(C(=O)CCC)c1	C#Cc1cccc(C(O)(O)CCC)c1	-0.149
methylthio	CCCC(=O)c1cccc(SC)c1	CCCC(O)(O)c1cccc(SC)c1	-0.134
methyl	CCCC(=O)c1cccc(C)c1	CCCC(O)(O)c1cccc(C)c1	-0.134
ethyl	CCCC(=O)c1cccc(CC)c1	CCCC(O)(O)c1cccc(CC)c1	-0.133
hydroxymethyl	CCCC(=O)c1cccc(CO)c1	CCCC(O)(O)c1cccc(CO)c1	-0.127
amino	CCCC(=O)c1cccc(N)c1	CCCC(O)(O)c1cccc(N)c1	-0.126
methoxycarbonyl	CCCC(=O)c1cccc(C(=O)OC)c1	CCCC(O)(O)c1cccc(C(=O)OC)c1	-0.126
benzyl	CCCC(=O)c1cccc(Cc2ccccc2)c1	CCCC(O)(O)c1cccc(Cc2ccccc2)c1	-0.125
hydroxy	CCCC(=O)c1cccc(O)c1	CCCC(O)(O)c1cccc(O)c1	-0.118
dimethylamino	CCCC(=O)c1cccc(N(C)C)c1	CCCC(O)(O)c1cccc(N(C)C)c1	-0.107
cyclopropyl	CCCC(=O)c1cccc(C2CC2)c1	CCCC(O)(O)c1cccc(C2CC2)c1	-0.106
methoxy	CCCC(=O)c1cccc(OC)c1	CCCC(O)(O)c1cccc(OC)c1	-0.106

Hydrolysis of the C(=O)-N bond with O:

substituent	molecule	product	reaction enthalpy (eV)
fluoro	O=NOCC(=O)NCF	NCF + O=NOCC(=O)O	0.150
chloro	O=NOCC(=O)NCCl	NCCl + O=NOCC(=O)O	0.178
methoxy	COCNC(=O)CON=O	COCN + O=NOCC(=O)O	0.307
H	CNC(=O)CON=O	CN + O=NOCC(=O)O	0.418
methyl	CCNC(=O)CON=O	CCN + O=NOCC(=O)O	0.425
benzyl	O=NOCC(=O)NCCc1ccccc1	NCCc1ccccc1 + O=NOCC(=O)O	0.462